Calculated tautomers (gas phase, 298.15 K, ±0.4 kcal/mol):

| tautomer A | tautomer B | ΔH (A to B) (kcal/mol) | ΔG (A to B) (kcal/mol) |
| --- | --- | --- | --- |
| CN(C=O)C=C(N)O | CN(C=O)CC(N)=O | -19.9 | -20.6 |
| CN(C=O)CC(=N)O | CN(C=O)CC(N)=O | -13.5 | -13.1 |
| CNc1nc(C)c[nH]1 | CNc1ncc(C)[nH]1 | 0.8 | 0.8 |
| OC1=CCCN1Br | O=C1CCCN1Br | -22.0 | -22.0 |
| N=C(CO)C(O)OCN | NCOC(=O)C(N)CO | -20.4 | -20.3 |
| NCOC(O)C(N)C=O | NCOC(=O)C(N)CO | -17.9 | -17.6 |
| NCOC(O)C(N)=CO | NCOC(=O)C(N)CO | -23.7 | -23.1 |
| NCOC(O)=C(N)CO | NCOC(=O)C(N)CO | -25.3 | -25.2 |
| NCc1cnc(F)[nH]1 | NCc1c[nH]c(F)n1 | 0.5 | 0.3 |
| C=C(O)CCC(=O)CF | CC(=O)CCC(=O)CF | -12.3 | -13.3 |
| CC(O)=CC=C(O)CF | CC(=O)CCC(=O)CF | -16.1 | -17.2 |
| CC(O)=CCC(=O)CF | CC(=O)CCC(=O)CF | -10.1 | -11.0 |
| CC(=O)CC=C(O)CF | CC(=O)CCC(=O)CF | -8.3 | -9.3 |
| NCC1C=NC=CC1=S | NCc1cnccc1S | -26.3 | -25.8 |
| NCc1c[nH]ccc1=S | NCc1cnccc1S | -5.6 | -5.3 |
| C=C=CC=C(O)OC | C=C=CCC(=O)OC | -20.6 | -20.8 |
| OC=CC#CCCO | O=CCC#CCCO | -2.4 | -2.2 |
| C=C(S)Br | CC(=S)Br | -6.2 | -6.2 |
| CP(C)C1CC(O)=N1 | CP(C)C1CC(=O)N1 | -14.0 | -14.7 |
| CP(C)C1C=C(O)N1 | CP(C)C1CC(=O)N1 | -30.0 | -30.5 |
| CN(C)c1cc(=O)[nH]o1 | CN(C)c1cc(O)no1 | -2.0 | -1.8 |